# Computed bonds broken and formed (isolated molecules, 298.15 K, bond dissociation enthalpies in kcal/mol, machine-learned potential, ±0.6 kcal/mol)

CC(C)(C)C1COC(C(F)(F)F)C1 + hydrogen ([H][H]) -> CC(C)C1COC(C(F)(F)F)C1 + methane (C)
Broken: C-C in CC(C)(C)C1COC(C(F)(F)F)C1 86.5, H-H in hydrogen ([H][H]) 104.1
Formed: C-H in CC(C)C1COC(C(F)(F)F)C1 97.7, C-H in methane (C) 104.7
ΔH = 190.6 - 202.4 = -11.8 kcal/mol